Reaction thermochemistry (calculated, gas phase, 298.15 K, machine-learned potential, ±3 kJ/mol)

| reaction | type | ΔH (kJ/mol) | ΔG (kJ/mol) |
| --- | --- | --- | --- |
| CN(C)C1CC(C2CC2)CCC1=O + [H][H] (hydrogen) = CN(C)C1CC(C2CC2)CCC1O | hydrogenation of the C=O bond | -74 | -34 |
| CN(C)C1CC(C2CC2)CCC1=O + CO (methanol) = COC1(O)CCC(C2CC2)CC1N(C)C | addition of methanol to the carbonyl group | -57 | 1 |
| COCC=CC1CC1CC(C)=O + [H][H] (hydrogen) = COCCCC1CC1CC(C)=O | hydrogenation of the C=C bond | -117 | -80 |
| COCC=CC1CC1CC(C)=O + Br (hydrogen bromide) = COCCC(Br)C1CC1CC(C)=O | addition of hydrogen bromide to the C=C bond | -70 | -28 |
| OB(O)c1cccc([SiH3])c1 + O[N+](=O)[O-] (nitric acid) = O=[N+]([O-])c1c([SiH3])cccc1B(O)O + O (water) | nitration of the aromatic ring with nitric acid | -132 | -120 |
| OB(O)c1cccc([SiH3])c1 + ClCl (chlorine) = OB(O)c1cccc([SiH3])c1Cl + Cl (hydrogen chloride) | chlorination of the aromatic ring | -133 | -126 |
| N#Cc1ccc(Cc2ccccc2)nc1 + ClCl (chlorine) = N#Cc1ccc(Cc2ccccc2)nc1Cl + Cl (hydrogen chloride) | chlorination of the aromatic ring | -121 | -118 |
| N#Cc1ccc(Cc2ccccc2)nc1 + ClCl (chlorine) = N#Cc1ccc(C(Cl)c2ccccc2)nc1 + Cl (hydrogen chloride) | chlorination of a saturated carbon | -113 | -110 |
| FC(F)(F)Oc1cccc(CCl)c1 + O (water) = OCc1cccc(OC(F)(F)F)c1 + Cl (hydrogen chloride) | exchange of chlorine for hydroxyl | 23 | 24 |
| FC(F)(F)Oc1cccc(CCl)c1 + O[N+](=O)[O-] (nitric acid) = O=[N+]([O-])c1ccc(OC(F)(F)F)cc1CCl + O (water) | nitration of the aromatic ring with nitric acid | -108 | -101 |
| COC(=O)COC(=O)C(N)NC(C)=O + ClCl (chlorine) = COC(=O)COC(=O)C(N)(Cl)NC(C)=O + Cl (hydrogen chloride) | chlorination of a saturated carbon | -131 | -126 |
| COC(=O)COC(=O)C(N)NC(C)=O + ClCl (chlorine) = COC(=O)COC(=O)C(N)NC(=O)CCl + Cl (hydrogen chloride) | chlorination of a saturated carbon | -110 | -105 |
| NCc1ncnc(B(O)OCCCc2coc(Br)c2)n1 + ClCl (chlorine) = NCc1ncnc(B(O)OCCCc2coc(Br)c2Cl)n1 + Cl (hydrogen chloride) | chlorination of the aromatic ring | -102 | -100 |
| NCc1ncnc(B(O)OCCCc2coc(Br)c2)n1 + ClCl (chlorine) = NCc1ncnc(B(O)OC(Cl)CCc2coc(Br)c2)n1 + Cl (hydrogen chloride) | chlorination of a saturated carbon | -120 | -121 |
| FC(F)(F)c1ccccn1 (2-trifluoromethylpyridine) + O[N+](=O)[O-] (nitric acid) = O=[N+]([O-])c1ccnc(C(F)(F)F)c1 + O (water) | nitration of the aromatic ring with nitric acid | -106 | -100 |